**Conformers of S=CC1CCC1, computed (gas phase, atoms numbered as in the SMILES, hydrogens last, ±0.1 kcal/mol)**

| conformer | shape | relative energy (kcal/mol) |
| --- | --- | --- |
| 1 | S1-C2-C3-C4 129° | 0.00 |
| 2 | S1-C2-C3-C4 132° | 0.73 |
| 3 | S1-C2-C3-C4 -52° | 0.76 |